## Calculated conformers (isolated molecules, atoms numbered as in the SMILES, hydrogens last, machine-learned potential, ±0.004 eV)

### C/N=C(/CO)c1ccc([N+](=O)[O-])cc1

conformer: shape | relative energy (eV)
- 1: N2-C3-C4-O5 -3°; C3-C4-O5-H20 2°; N2-C3-C6-C7 -63°; C8-C9-N10-O11 179°; hydrogen bond O5-H···N2 1.98 Å | 0.000
- 2: N2-C3-C4-O5 123°; C3-C4-O5-H20 -70°; N2-C3-C6-C7 122°; C8-C9-N10-O11 -1° | 0.183
- 3: N2-C3-C4-O5 -118°; C3-C4-O5-H20 70°; N2-C3-C6-C7 67°; C8-C9-N10-O11 1° | 0.185

### C/N=C(/CO)c1ccco1

- 1: N2-C3-C4-O5 0°; C3-C4-O5-H16 0°; N2-C3-C6-C7 1°; hydrogen bond O5-H···N2 1.95 Å | 0.000
- 2: N2-C3-C4-O5 0°; C3-C4-O5-H16 1°; N2-C3-C6-C7 179°; hydrogen bond O5-H···N2 1.93 Å | 0.033
- 3: N2-C3-C4-O5 123°; C3-C4-O5-H16 71°; N2-C3-C6-C7 -15° | 0.173

### C/N=C(/COC(C)=O)C(F)F

- 1: N2-C3-C4-O5 57°; C3-C4-O5-C6 59°; C4-O5-C6-C7 -180°; N2-C3-C9-F10 54° | 0.000
- 2: N2-C3-C4-O5 0°; C3-C4-O5-C6 75°; C4-O5-C6-C7 -173°; N2-C3-C9-F10 157° | 0.001
- 3: N2-C3-C4-O5 112°; C3-C4-O5-C6 170°; C4-O5-C6-C7 -179°; N2-C3-C9-F10 60° | 0.011
- 4: N2-C3-C4-O5 119°; C3-C4-O5-C6 164°; C4-O5-C6-C7 -179°; N2-C3-C9-F10 164° | 0.013
- 5: N2-C3-C4-O5 140°; C3-C4-O5-C6 -72°; C4-O5-C6-C7 177°; N2-C3-C9-F10 141° | 0.035

### C/N=C(/COC(C)=O)[Si](C)(C)C

- 1: N2-C3-C4-O5 -120°; C3-C4-O5-C6 -160°; C4-O5-C6-C7 180°; N2-C3-Si9-C10 -175° | 0.000
- 2: N2-C3-C4-O5 119°; C3-C4-O5-C6 171°; C4-O5-C6-C7 -179°; N2-C3-Si9-C10 48° | 0.000
- 3: N2-C3-C4-O5 60°; C3-C4-O5-C6 65°; C4-O5-C6-C7 -179°; N2-C3-Si9-C10 176° | 0.003
- 4: N2-C3-C4-O5 -132°; C3-C4-O5-C6 82°; C4-O5-C6-C7 -178°; N2-C3-Si9-C10 83° | 0.058

### C/N=C(/COC(C)=O)c1ccc(C)cc1

- 1: N2-C3-C4-O5 15°; C3-C4-O5-C6 71°; C4-O5-C6-C7 -173°; N2-C3-C9-C10 66° | 0.000
- 2: N2-C3-C4-O5 132°; C3-C4-O5-C6 113°; C4-O5-C6-C7 -175°; N2-C3-C9-C10 -55° | 0.006
- 3: N2-C3-C4-O5 155°; C3-C4-O5-C6 -65°; C4-O5-C6-C7 175°; N2-C3-C9-C10 121° | 0.023
- 4: N2-C3-C4-O5 -130°; C3-C4-O5-C6 -159°; C4-O5-C6-C7 178°; N2-C3-C9-C10 -125° | 0.044
- 5: N2-C3-C4-O5 130°; C3-C4-O5-C6 158°; C4-O5-C6-C7 -178°; N2-C3-C9-C10 -55° | 0.045

### C/N=C(\COC(C)=O)c1ccc(C)cc1

- 1: N2-C3-C4-O5 -130°; C3-C4-O5-C6 75°; C4-O5-C6-C7 -176°; N2-C3-C9-C10 -163° | 0.000
- 2: N2-C3-C4-O5 132°; C3-C4-O5-C6 -73°; C4-O5-C6-C7 176°; N2-C3-C9-C10 161° | 0.001
- 3: N2-C3-C4-O5 53°; C3-C4-O5-C6 84°; C4-O5-C6-C7 -179°; N2-C3-C9-C10 28° | 0.031
- 4: N2-C3-C4-O5 87°; C3-C4-O5-C6 127°; C4-O5-C6-C7 180°; N2-C3-C9-C10 9° | 0.045
- 5: N2-C3-C4-O5 110°; C3-C4-O5-C6 153°; C4-O5-C6-C7 -178°; N2-C3-C9-C10 175° | 0.047